**Calculated geometry (gas phase, Å, at the energy minimum)**

23
C6H11BO4S
C -1.80 -3.29 1.32
S -0.78 1.09 -1.54
O 2.18 4.14 1.05
H 2.59 1.02 0.87
H -1.86 -0.91 -2.16
O -1.86 -3.30 -1.07
O 2.72 1.87 1.31
H 2.67 4.21 1.87
H -2.40 -2.67 1.98
H -0.52 -1.00 0.60
C 1.38 2.59 -0.77
C -1.04 -0.70 -1.47
H 2.14 2.68 -1.56
O 1.47 0.21 -0.52
C -1.69 -2.66 -0.05
H -0.14 -1.18 -1.86
C 0.84 1.19 -0.87
H -2.24 -4.28 1.23
B 2.13 2.86 0.61
H -2.22 -0.65 0.34
H 0.61 3.33 -0.98
C -1.36 -1.19 -0.07
H -0.81 -3.37 1.75

Structure: CC(=O)CCSC(=O)CB(O)O

39
C10H19F3N4O2S
H -1.24 1.52 -2.39
C 2.98 1.74 -1.60
H -2.98 0.63 1.48
H -1.48 -0.42 -0.54
N -1.13 -0.19 1.47
H 0.37 -1.62 -1.38
N 1.08 -2.03 0.58
S -0.25 -4.21 -0.53
N -0.22 3.65 0.60
H 0.87 0.61 -2.41
H 1.16 0.62 0.53
O -0.05 4.42 1.76
C 1.04 -1.20 -0.61
C -1.46 -4.03 0.80
C -0.92 0.26 0.10
H -0.57 0.38 2.11
H -1.58 -2.99 1.08
N -2.47 -0.13 1.93
C -1.02 2.68 0.83
H 0.57 5.09 1.47
H -1.46 2.56 1.82
F 3.11 1.16 -2.80
C -1.37 1.71 -0.26
H -2.93 -0.99 1.67
H 0.29 -1.82 1.17
H 2.04 -1.16 -1.04
H -1.16 -4.61 1.67
H -2.45 1.75 -0.40
C -0.64 1.93 -1.58
H -2.41 -4.41 0.43
H 1.32 -3.97 1.26
H -0.46 2.98 -1.80
H 2.03 -3.63 -0.33
F 3.45 0.85 -0.71
O 1.74 2.14 -1.34
C 0.56 0.21 -0.29
F 3.77 2.80 -1.56
C 0.68 1.16 -1.49
C 1.18 -3.43 0.32

Structure: CSCNC[C@@H]1[C@@H](NN)[C@@H](/C=N/O)C[C@H]1OC(F)(F)F